**Conformers (calculated, isolated molecules, atoms numbered as in the SMILES, hydrogens last, ±0.4 kJ/mol)**

O=C=C(CBr)CCO:

{"conformer": "1", "shape": "C2-C3-C4-Br5 93°; C2-C3-C6-C7 -114°; C3-C6-C7-O8 60°; C6-C7-O8-H15 -78°", "relative_energy_kj_per_mol": 0.00}
{"conformer": "2", "shape": "C2-C3-C4-Br5 114°; C2-C3-C6-C7 123°; C3-C6-C7-O8 62°; C6-C7-O8-H15 59°", "relative_energy_kj_per_mol": 3.98}
{"conformer": "3", "shape": "C2-C3-C4-Br5 -115°; C2-C3-C6-C7 -131°; C3-C6-C7-O8 58°; C6-C7-O8-H15 176°", "relative_energy_kj_per_mol": 6.45}
{"conformer": "4", "shape": "C2-C3-C4-Br5 108°; C2-C3-C6-C7 114°; C3-C6-C7-O8 178°; C6-C7-O8-H15 -66°", "relative_energy_kj_per_mol": 8.38}
{"conformer": "5", "shape": "C2-C3-C4-Br5 -98°; C2-C3-C6-C7 105°; C3-C6-C7-O8 -178°; C6-C7-O8-H15 -175°", "relative_energy_kj_per_mol": 9.15}

CSCC(O)(O)C#N:

{"conformer": "1", "shape": "C1-S2-C3-C4 -82°; S2-C3-C4-O5 74°; C3-C4-O5-H14 -175°; C3-C4-O6-H15 44°", "relative_energy_kj_per_mol": 0.00}
{"conformer": "2", "shape": "C1-S2-C3-C4 -89°; S2-C3-C4-O5 -170°; C3-C4-O5-H14 173°; C3-C4-O6-H15 47°", "relative_energy_kj_per_mol": 6.60}
{"conformer": "3", "shape": "C1-S2-C3-C4 -103°; S2-C3-C4-O5 -77°; C3-C4-O5-H14 173°; C3-C4-O6-H15 -49°", "relative_energy_kj_per_mol": 7.38}
{"conformer": "4", "shape": "C1-S2-C3-C4 -82°; S2-C3-C4-O5 -173°; C3-C4-O5-H14 -58°; C3-C4-O6-H15 -179°", "relative_energy_kj_per_mol": 16.41}

CC(=O)[C@@H]1CN[C@H]2CC[C@@H]2CN1:

{"conformer": "1", "shape": "C1-C2-C4-C5 -53°; hydrogen bond N12-H···O3 2.09 Å", "relative_energy_kj_per_mol": 0.00}
{"conformer": "2", "shape": "C1-C2-C4-C5 -164°", "relative_energy_kj_per_mol": 6.38}
{"conformer": "3", "shape": "C1-C2-C4-C5 175°", "relative_energy_kj_per_mol": 6.76}
{"conformer": "4", "shape": "C1-C2-C4-C5 115°", "relative_energy_kj_per_mol": 7.72}
{"conformer": "5", "shape": "C1-C2-C4-C5 64°", "relative_energy_kj_per_mol": 12.91}

CC(=O)[C@@H]1CN[C@H]2CC[C@H]2CN1:

{"conformer": "1", "shape": "C1-C2-C4-C5 172°", "relative_energy_kj_per_mol": 0.00}
{"conformer": "2", "shape": "C1-C2-C4-C5 94°", "relative_energy_kj_per_mol": 2.20}
{"conformer": "3", "shape": "C1-C2-C4-C5 -55°; hydrogen bond N12-H···O3 2.07 Å", "relative_energy_kj_per_mol": 3.10}
{"conformer": "4", "shape": "C1-C2-C4-C5 159°", "relative_energy_kj_per_mol": 9.08}
{"conformer": "5", "shape": "C1-C2-C4-C5 -52°", "relative_energy_kj_per_mol": 9.79}